Bond strengths, computed (gas phase, 298.15 K, ±2 kJ/mol)

CC(=O)NC(C)CC#N

bond: radicals formed | bond dissociation enthalpy (kJ/mol)
C-C: [CH2]C(C)NC(C)=O + [C]#N | 514.3
N-H: CC(=O)[N]C(C)CC#N + [H] | 459.3
C-H: [CH2]C(CC#N)NC(C)=O + [H] | 430.6
C-H: [CH2]C(=O)NC(C)CC#N + [H] | 420.0
C-N: CC([NH])=O + C[CH]CC#N | 410.4
C-N: C[C]=O + CC([NH])CC#N | 409.4
C-H: C[C](CC#N)NC(C)=O + [H] | 402.7
C-H: CC(=O)NC(C)[CH]C#N + [H] | 402.0
C-C: [CH3] + CC(CC#N)N[C]=O | 375.0
C-C: CC(=O)N[CH]CC#N + [CH3] | 361.8
C-C: C[CH]NC(C)=O + [CH2]C#N | 329.6

C=CCCO[SiH2]C

O-Si: C=CCC[O] + C[SiH2] | 484.5
C-H: [CH]=CCCO[SiH2]C + [H] | 464.2
C-H: C=[C]CCO[SiH2]C + [H] | 451.9
C-H: [CH2][SiH2]OCCC=C + [H] | 426.2
C-C: [CH]=C + [CH2]CO[SiH2]C | 423.5
C-O: [CH2]CC=C + C[SiH2][O] | 404.8
C-H: C=CC[CH]O[SiH2]C + [H] | 400.3
Si-H: C=CCCO[SiH]C + [H] | 392.5
C-Si: C=CCCO[SiH2] + [CH3] | 386.6
C-H: C=C[CH]CO[SiH2]C + [H] | 362.5
C-C: [CH2]C=C + [CH2]O[SiH2]C | 304.3

C#Cc1ccc2cc([N+](=O)[O-])oc2c1

C-C: [C]#C + O=[N+]([O-])c1cc2cc[c]cc2o1 | 584.7
C-H: [C]#Cc1ccc2cc([N+](=O)[O-])oc2c1 + [H] | 549.8
C-H: C#Cc1ccc2[c]c([N+](=O)[O-])oc2c1 + [H] | 511.7
C-H: C#Cc1[c]c2oc([N+](=O)[O-])cc2cc1 + [H] | 490.3
C-H: C#Cc1[c]cc2cc([N+](=O)[O-])oc2c1 + [H] | 480.4
C-H: C#Cc1c[c]c2cc([N+](=O)[O-])oc2c1 + [H] | 478.5
C-N: C#Cc1ccc2c[c]oc2c1 + O=[N+][O-] | 310.6

Oc1cccc(OCS)c1

C-H: Oc1[c]ccc(OCS)c1 + [H] | 478.7
C-H: Oc1[c]c(OCS)ccc1 + [H] | 473.0
C-H: Oc1cc[c]c(OCS)c1 + [H] | 471.9
C-H: Oc1c[c]cc(OCS)c1 + [H] | 471.6
C-O: [OH] + SCOc1c[c]ccc1 | 466.3
C-O: Oc1c[c]ccc1 + [O]CS | 420.1
C-H: Oc1cccc(O[CH]S)c1 + [H] | 392.6
S-H: Oc1cccc(OC[S])c1 + [H] | 363.6
O-H: [O]c1cccc(OCS)c1 + [H] | 362.9
C-S: [CH2]Oc1cccc(O)c1 + [SH] | 301.6
C-O: [O]c1cccc(O)c1 + [CH2]S | 248.5

O=P(O)(O)CC1CO1

O-P: O=[P](O)CC1CO1 + [OH] | 515.9
O-H: [O]P(=O)(O)CC1CO1 + [H] | 485.2
C-H: O=P(O)(O)CC1[CH]O1 + [H] | 440.8
C-H: O=P(O)(O)C[C]1CO1 + [H] | 429.5
C-C: [CH2]P(=O)(O)O + [CH]1CO1 | 413.0
C-H: O=P(O)(O)[CH]C1CO1 + [H] | 409.6
C-P: O=[P](O)O + [CH2]C1CO1 | 385.6

C=CCNS(=O)(=O)c1cccc(N)c1

C-H: C=CCNS(=O)(=O)c1[c]ccc(N)c1 + [H] | 482.7
C-H: C=CCNS(=O)(=O)c1[c]c(N)ccc1 + [H] | 480.5
C-H: C=CCNS(=O)(=O)c1cc[c]c(N)c1 + [H] | 475.1
C-H: C=CCNS(=O)(=O)c1c[c]cc(N)c1 + [H] | 472.4
C-H: [CH]=CCNS(=O)(=O)c1cccc(N)c1 + [H] | 466.7
C-H: C=[C]CNS(=O)(=O)c1cccc(N)c1 + [H] | 459.9
C-N: C=CCNS(=O)(=O)c1c[c]ccc1 + [NH2] | 440.6
N-H: C=CC[N]S(=O)(=O)c1cccc(N)c1 + [H] | 425.6
C-C: [CH]=C + [CH2]NS(=O)(=O)c1cccc(N)c1 | 401.7
N-H: C=CCNS(=O)(=O)c1cccc([NH])c1 + [H] | 388.4
C-S: C=CCN[S](=O)=O + Nc1c[c]ccc1 | 358.9
C-H: C=C[CH]NS(=O)(=O)c1cccc(N)c1 + [H] | 338.5
C-N: [CH2]C=C + [NH]S(=O)(=O)c1cccc(N)c1 | 313.8
N-S: C=CC[NH] + Nc1cccc([S](=O)=O)c1 | 312.8

CC(=O)NCC(N)CC1CC1

N-H: CC(=O)[N]CC(N)CC1CC1 + [H] | 454.2
C-H: CC(=O)NCC(N)CC1[CH]C1 + [H] | 453.0
C-H: CC(=O)NCC(N)C[C]1CC1 + [H] | 443.0
N-H: CC(=O)NCC([NH])CC1CC1 + [H] | 422.8
C-C: [CH2]C(N)CNC(C)=O + [CH]1CC1 | 415.4
C-N: CC([NH])=O + [CH2]C(N)CC1CC1 | 412.1
C-H: [CH2]C(=O)NCC(N)CC1CC1 + [H] | 411.8
C-H: CC(=O)NCC(N)[CH]C1CC1 + [H] | 406.0
C-N: C[C]=O + [NH]CC(N)CC1CC1 | 405.0
C-H: CC(=O)N[CH]C(N)CC1CC1 + [H] | 387.8
C-H: CC(=O)NC[C](N)CC1CC1 + [H] | 387.8
C-N: CC(=O)NC[CH]CC1CC1 + [NH2] | 368.7
C-C: [CH3] + NC(CN[C]=O)CC1CC1 | 368.3
C-C: CC(=O)NC[CH]N + [CH2]C1CC1 | 334.0
C-C: [CH2]NC(C)=O + N[CH]CC1CC1 | 328.8

COC(=O)CSC12CCCC1(OC(F)(F)F)CC(NN)C2

C-F: COC(=O)CSC12CCCC1(O[C](F)F)CC(NN)C2 + [F] | 535.0
C-O: COC(=O)CSC12CCCC1([O])CC(NN)C2 + F[C](F)F | 429.9
C-O: C[O] + NNC1CC2(OC(F)(F)F)CCCC2(SC[C]=O)C1 | 422.2
C-H: [CH2]OC(=O)CSC12CCCC1(OC(F)(F)F)CC(NN)C2 + [H] | 420.1
C-H: COC(=O)CSC12CCCC1(OC(F)(F)F)[CH]C(NN)C2 + [H] | 413.4
C-H: COC(=O)CSC12C[CH]CC1(OC(F)(F)F)CC(NN)C2 + [H] | 412.1
C-H: COC(=O)CSC12CC[CH]C1(OC(F)(F)F)CC(NN)C2 + [H] | 410.0
C-H: COC(=O)CSC12[CH]C(NN)CC1(OC(F)(F)F)CCC2 + [H] | 405.7
C-H: COC(=O)CSC12[CH]CCC1(OC(F)(F)F)CC(NN)C2 + [H] | 396.7
C-O: COC(=O)CSC12CCC[C]1CC(NN)C2 + [O]C(F)(F)F | 394.5
C-H: COC(=O)CSC12CCCC1(OC(F)(F)F)C[C](NN)C2 + [H] | 386.0
C-C: CO[C]=O + [CH2]SC12CCCC1(OC(F)(F)F)CC(NN)C2 | 359.6
C-H: COC(=O)[CH]SC12CCCC1(OC(F)(F)F)CC(NN)C2 + [H] | 359.5
C-O: [CH3] + NNC1CC2(OC(F)(F)F)CCCC2(SCC([O])=O)C1 | 356.7
N-H: COC(=O)CSC12CCCC1(OC(F)(F)F)CC(N[NH])C2 + [H] | 339.6
N-H: COC(=O)CSC12CCCC1(OC(F)(F)F)CC([N]N)C2 + [H] | 336.5
C-S: COC(=O)C[S] + NNC1C[C]2CCCC2(OC(F)(F)F)C1 | 298.5
C-S: [CH2]C(=O)OC + NNC1CC2([S])CCCC2(OC(F)(F)F)C1 | 286.8
C-N: COC(=O)CSC12C[CH]CC1(OC(F)(F)F)CCC2 + [NH]N | 274.6
N-N: COC(=O)CSC12CCCC1(OC(F)(F)F)CC([NH])C2 + [NH2] | 274.0